Acidities of C#CC1CC(C=C)C(=O)O1 (calculated, isolated molecules, 298.15 K, from a machine-learned potential, ±0.5 kcal/mol)

ion formed,atom,deprotonation enthalpy (kcal/mol)
C#CC1C[C-](C=C)C(=O)O1,C,347.0
[C-]#CC1CC(C=C)C(=O)O1,C,364.3